Calculated reaction thermochemistry (isolated molecules, 298.15 K, machine-learned potential, ±0.6 kcal/mol):

reaction	type	heat of reaction (kcal/mol)	ΔG (kcal/mol)
CCN=CC[N+](=O)[O-] + [H][H] = CCNCC[N+](=O)[O-]	hydrogenation of the C=N bond	-22.7	-13.7
PC=CS + C=CC=C = PC1CC=CCC1S	Diels-Alder reaction with 1,3-butadiene	-38.8	-23.2
COC1CC(C)CO1 + ClCl = COC1OCC(C)C1Cl + Cl	chlorination of a saturated carbon	-29.5	-28.8
Nc1ccc(S)cn1 + O[N+](=O)[O-] = Nc1ncc(S)cc1[N+](=O)[O-] + O	nitration of the aromatic ring with nitric acid	-30.6	-29.4